Deprotonation enthalpies (calculated, gas phase, 298.15 K, machine-learned potential, ±0.5 kcal/mol)

O=C1OCCC1Cc1ccccc1

ion formed             atom  deprotonation enthalpy (kcal/mol)
O=C1OCC[C-]1Cc1ccccc1  C     363.6

COc1c(NN)nnn1C(=O)O

ion formed               atom  deprotonation enthalpy (kcal/mol)
COc1c(NN)nnn1C(=O)[O-]   O     321.5
COc1c([N-]N)nnn1C(=O)O   N     355.0
COc1c(N[NH-])nnn1C(=O)O  N     372.4

CC(=O)CCCC(C)(C)C

ion formed              atom  deprotonation enthalpy (kcal/mol)
CC(=O)[CH-]CCC(C)(C)C   C     364.0
[CH2-]C(=O)CCCC(C)(C)C  C     366.1